Conformers (computed, gas phase, atoms numbered as in the SMILES, hydrogens last, ±0.4 kJ/mol):

**N#C[C@@](N)(CS)C(=O)O**

conformer  shape                                                                                                                      relative energy (kJ/mol)
1          C2-C3-N4-H10 37°; C2-C3-C5-S6 -177°; C3-C5-S6-H14 -74°; C2-C3-C7-O8 -83°; C3-C7-O9-H15 4°; hydrogen bond O9-H···N4 1.92 Å  0.0
2          C2-C3-N4-H10 -55°; C2-C3-C5-S6 -65°; C3-C5-S6-H14 70°; C2-C3-C7-O8 -114°; C3-C7-O9-H15 179°                                1.9
3          C2-C3-N4-H10 53°; C2-C3-C5-S6 -66°; C3-C5-S6-H14 73°; C2-C3-C7-O8 105°; C3-C7-O9-H15 177°                                  3.0
4          C2-C3-N4-H10 -167°; C2-C3-C5-S6 178°; C3-C5-S6-H14 78°; C2-C3-C7-O8 114°; C3-C7-O9-H15 179°                                4.3
5          C2-C3-N4-H10 -60°; C2-C3-C5-S6 -66°; C3-C5-S6-H14 -84°; C2-C3-C7-O8 -108°; C3-C7-O9-H15 -179°                              7.4

**O/N=C/[C@@H]1C[C@@H]2CCO[C@H]3CCSC[C@]23C1**

conformer  shape                                 relative energy (kJ/mol)
1          H17-O1-N2-C3 180°; N2-C3-C4-C5 2°     0.0
2          H17-O1-N2-C3 179°; N2-C3-C4-C5 -115°  2.3
3          H17-O1-N2-C3 -179°; N2-C3-C4-C5 121°  3.3

**O/N=C/[C@@H]1C[C@H]2CCO[C@@H]3CCSC[C@@]23C1**

conformer  shape                                  relative energy (kJ/mol)
1          H17-O1-N2-C3 -180°; N2-C3-C4-C5 -123°  0.0
2          H17-O1-N2-C3 180°; N2-C3-C4-C5 -2°     2.0
3          H17-O1-N2-C3 -180°; N2-C3-C4-C5 112°   2.1
4          H17-O1-N2-C3 -180°; N2-C3-C4-C5 -124°  8.2

**O/N=C\[C@@H]1C[C@@H]2CCO[C@@H]3CCSC[C@@]23C1**

conformer  shape                                                                                                                                                                                     relative energy (kJ/mol)
1          H17-O1-N2-C3 -178°; N2-C3-C4-C5 -71°; C5 on C6 equatorial; C11 on C10 equatorial; C14 on C15 equatorial; C16 on C15 axial; O9 on C10 equatorial; C16 on C15 axial; C6 on C15 equatorial   0.0
2          H17-O1-N2-C3 -179°; N2-C3-C4-C5 -117°; C5 on C6 equatorial; C11 on C10 equatorial; C14 on C15 equatorial; C16 on C15 axial; O9 on C10 equatorial; C16 on C15 axial; C6 on C15 equatorial  2.9
3          H17-O1-N2-C3 -178°; N2-C3-C4-C5 -103°                                                                                                                                                     13.3
4          H17-O1-N2-C3 180°; N2-C3-C4-C5 -135°                                                                                                                                                      13.7

**C=CCO[C@@H](C=C)CC(=O)O**

conformer  shape                                                                                      relative energy (kJ/mol)
1          C1-C2-C3-O4 -124°; C2-C3-O4-C5 -173°; C3-O4-C5-C6 81°; O4-C5-C6-C7 -120°; O4-C5-C8-C9 67°  0.0
2          C1-C2-C3-O4 2°; C2-C3-O4-C5 -173°; C3-O4-C5-C6 80°; O4-C5-C6-C7 12°; O4-C5-C8-C9 171°      1.0

**O=C[C@@H]1CCN(Br)C(=O)C1**

conformer  shape              relative energy (kJ/mol)
1          O1-C2-C3-C4 -1°    0.0
2          O1-C2-C3-C4 -11°   0.8
3          O1-C2-C3-C4 -115°  3.3